Geometry, computed (isolated molecules, Å, at the energy minimum):

17
C4H7NO5
C -0.179 0.094 0.833
O -0.645 -0.929 1.263
H 0.034 -1.947 -1.190
C 1.062 -1.645 -1.375
C -0.906 1.426 1.015
H 2.678 -0.664 -0.320
H -2.213 0.381 1.885
H -0.237 2.237 1.282
C 1.657 -0.991 -0.153
H 1.087 -0.964 -2.223
H 1.615 -1.641 0.717
H 1.640 -2.533 -1.627
O -2.408 1.205 -0.773
N -1.418 1.798 -0.386
O -1.935 1.307 1.893
O 0.947 0.236 0.161
O -0.779 2.630 -1.003
SMILES: CCOC(=O)[C@H](O)[N+](=O)[O-]

39
C14H21N3O
H -3.693 -1.852 2.358
H 1.737 -4.057 2.913
H -1.042 1.575 -0.846
H 3.218 2.913 -0.739
H 0.380 2.780 0.608
H -0.523 0.572 0.896
C 2.896 1.466 -2.306
N -0.297 -3.940 2.649
C 1.203 -2.176 2.027
H 0.512 0.396 -2.194
C -3.463 -1.645 1.309
H -3.536 -2.582 0.752
H 3.824 1.298 -0.365
H 2.877 0.376 -2.391
C -1.127 -1.908 1.664
C 0.931 -3.433 2.549
H -4.158 -0.404 -0.297
C 1.659 2.027 -3.005
H 1.736 1.789 -4.066
C 0.351 1.443 -2.463
H 3.800 1.808 -2.815
H -4.323 0.322 1.307
C 3.007 1.849 -0.834
C 0.353 -0.055 0.956
H 2.224 -1.820 2.011
H 2.397 -0.285 0.456
N 0.795 2.550 -0.287
O -2.144 -1.128 1.202
C -0.237 2.182 -1.270
C -1.304 -3.174 2.212
C 1.532 0.368 0.452
H -0.672 3.127 -1.600
H -2.291 -3.603 2.303
N 1.800 1.600 -0.070
H -0.411 1.445 -3.243
C -4.399 -0.606 0.744
H 1.644 3.117 -2.925
C 0.169 -1.371 1.549
H -5.426 -0.963 0.800
SMILES: CCOc1cnccc1/C=C/N1CCCCCN1